## Conformers (calculated, gas phase, atoms numbered as in the SMILES, hydrogens last, ±0.1 kcal/mol)

### FC(F)(F)O[C@@H]1SCC[C@H]2C[C@@H](Br)CC[C@@H]21

conformer,shape,ΔE (kcal/mol)
1,F1-C2-O5-C6 55°; C2-O5-C6-S7 -99°; O5 on C6 axial; C11 on C10 equatorial; C15 on C16 equatorial; C9 on C10 equatorial; Br13 on C12 equatorial; C6 on C16 equatorial,0.00
2,F1-C2-O5-C6 -65°; C2-O5-C6-S7 -95°,4.40
3,F1-C2-O5-C6 174°; C2-O5-C6-S7 50°; O5 on C6 axial; C11 on C10 equatorial; C15 on C16 equatorial; C9 on C10 equatorial; Br13 on C12 equatorial; C6 on C16 equatorial,6.51

### NC[C@@H](NOc1ccccc1)C(=O)O

conformer,shape,ΔE (kcal/mol)
1,H15-N1-C2-C3 -76°; N1-C2-C3-N4 172°; C2-C3-N4-O5 61°; C3-N4-O5-C6 -120°; N4-O5-C6-C7 -6°; hydrogen bond O14-H···N1 1.77 Å,0.00
2,H15-N1-C2-C3 77°; N1-C2-C3-N4 60°; C2-C3-N4-O5 -157°; C3-N4-O5-C6 -141°; N4-O5-C6-C7 -16°; hydrogen bond N4-H···N1 2.29 Å,1.36
3,H15-N1-C2-C3 -165°; N1-C2-C3-N4 169°; C2-C3-N4-O5 75°; C3-N4-O5-C6 -117°; N4-O5-C6-C7 171°,1.78
4,H15-N1-C2-C3 159°; N1-C2-C3-N4 -55°; C2-C3-N4-O5 -71°; C3-N4-O5-C6 -99°; N4-O5-C6-C7 0°,1.83
5,H15-N1-C2-C3 -66°; N1-C2-C3-N4 61°; C2-C3-N4-O5 67°; C3-N4-O5-C6 -122°; N4-O5-C6-C7 -16°,1.84

### ClC/N=C\C=C/c1ccncc1

conformer,shape,ΔE (kcal/mol)
1,Cl1-C2-N3-C4 66°; N3-C4-C5-C6 -168°; C5-C6-C7-C8 41°,0.00
2,Cl1-C2-N3-C4 -81°; N3-C4-C5-C6 -165°; C5-C6-C7-C8 38°,0.01
3,Cl1-C2-N3-C4 -171°; N3-C4-C5-C6 166°; C5-C6-C7-C8 143°,1.28
4,Cl1-C2-N3-C4 140°; N3-C4-C5-C6 53°; C5-C6-C7-C8 -143°,2.34

### O=C(Nc1ccccn1)[C@@H]1CCCC[C@@H]2CC[C@@H]21

conformer,shape,ΔE (kcal/mol)
1,O1-C2-N3-C4 2°; C2-N3-C4-C5 0°; O1-C2-C10-C11 31°,0.00
2,O1-C2-N3-C4 -1°; C2-N3-C4-C5 3°; O1-C2-C10-C11 112°,0.26
3,O1-C2-N3-C4 3°; C2-N3-C4-C5 -3°; O1-C2-C10-C11 29°,0.50
4,O1-C2-N3-C4 -3°; C2-N3-C4-C5 4°; O1-C2-C10-C11 -149°,0.79
5,O1-C2-N3-C4 -2°; C2-N3-C4-C5 3°; O1-C2-C10-C11 -153°,0.82

### O=C(Nc1ccccn1)[C@@H]1CCCC[C@@H]2CC[C@H]21

conformer,shape,ΔE (kcal/mol)
1,O1-C2-N3-C4 4°; C2-N3-C4-C5 -5°; O1-C2-C10-C11 14°,0.00
2,O1-C2-N3-C4 2°; C2-N3-C4-C5 -2°; O1-C2-C10-C11 16°,0.00
3,O1-C2-N3-C4 1°; C2-N3-C4-C5 -1°; O1-C2-C10-C11 52°,0.43
4,O1-C2-N3-C4 4°; C2-N3-C4-C5 -5°; O1-C2-C10-C11 45°,0.49
5,O1-C2-N3-C4 0°; C2-N3-C4-C5 2°; O1-C2-C10-C11 -73°,1.10

### O=C(Nc1ccccn1)[C@@H]1CCCC[C@H]2CC[C@@H]21

conformer,shape,ΔE (kcal/mol)
1,O1-C2-N3-C4 3°; C2-N3-C4-C5 -3°; O1-C2-C10-C11 44°,0.00
2,O1-C2-N3-C4 6°; C2-N3-C4-C5 -7°; O1-C2-C10-C11 41°,0.03
3,O1-C2-N3-C4 0°; C2-N3-C4-C5 -2°; O1-C2-C10-C11 47°,1.89
4,O1-C2-N3-C4 -2°; C2-N3-C4-C5 4°; O1-C2-C10-C11 -129°,2.16